# Computed conformers (isolated molecules, atoms numbered as in the SMILES, hydrogens last, machine-learned potential, ±0.1 kcal/mol)

## CC(=O)Oc1ccc2cccc(S)c2c1

conformer,shape,ΔE (kcal/mol)
1,C1-C2-O4-C5 -180°; C2-O4-C5-C6 60°; C11-C12-S13-H24 0°,0.00
2,C1-C2-O4-C5 -179°; C2-O4-C5-C6 -130°; C11-C12-S13-H24 131°,0.09
3,C1-C2-O4-C5 -180°; C2-O4-C5-C6 65°; C11-C12-S13-H24 -126°,0.13
4,C1-C2-O4-C5 -1°; C2-O4-C5-C6 -94°; C11-C12-S13-H24 1°,3.92
5,C1-C2-O4-C5 0°; C2-O4-C5-C6 -95°; C11-C12-S13-H24 -128°,4.00

## Nc1ccc([C@H]2C=C2C(F)F)cc1

conformer,shape,ΔE (kcal/mol)
1,H14-N1-C2-C3 -157°; C4-C5-C6-C7 -25°; C7-C8-C9-F10 -129°,0.00
2,H14-N1-C2-C3 -156°; C4-C5-C6-C7 -40°; C7-C8-C9-F10 -134°,0.30

## CCCC(=S)c1ccccc1

conformer,shape,ΔE (kcal/mol)
1,C1-C2-C3-C4 -178°; C2-C3-C4-S5 -101°; C3-C4-C6-C7 -173°,0.00
2,C1-C2-C3-C4 -179°; C2-C3-C4-S5 -93°; C3-C4-C6-C7 -6°,0.01
3,C1-C2-C3-C4 59°; C2-C3-C4-S5 -115°; C3-C4-C6-C7 25°,0.08
4,C1-C2-C3-C4 -65°; C2-C3-C4-S5 -66°; C3-C4-C6-C7 -24°,0.89

## C=COB(OB(O)O)[C@H]1S[C@H](F)[C@H]1OC

conformer,shape,ΔE (kcal/mol)
1,C1-C2-O3-B4 -175°; C2-O3-B4-O5 3°; O3-B4-O5-B6 -176°; B4-O5-B6-O7 -130°; O5-B6-O7-H19 6°,0.00
2,C1-C2-O3-B4 176°; C2-O3-B4-O5 -7°; O3-B4-O5-B6 171°; B4-O5-B6-O7 -65°; O5-B6-O7-H19 -175°,0.56
3,C1-C2-O3-B4 144°; C2-O3-B4-O5 177°; O3-B4-O5-B6 3°; B4-O5-B6-O7 -2°; O5-B6-O7-H19 0°,1.74
4,C1-C2-O3-B4 -179°; C2-O3-B4-O5 3°; O3-B4-O5-B6 -169°; B4-O5-B6-O7 -9°; O5-B6-O7-H19 179°,4.50
5,C1-C2-O3-B4 178°; C2-O3-B4-O5 2°; O3-B4-O5-B6 -164°; B4-O5-B6-O7 -158°; O5-B6-O7-H19 -178°,4.76

## C=COB(OB(O)O)[C@H]1S[C@H](F)[C@@H]1OC

conformer,shape,ΔE (kcal/mol)
1,C1-C2-O3-B4 175°; C2-O3-B4-O5 -1°; O3-B4-O5-B6 -175°; B4-O5-B6-O7 31°; O5-B6-O7-H19 -1°; hydrogen bond O7-H···O14 1.81 Å,0.00
2,C1-C2-O3-B4 -177°; C2-O3-B4-O5 0°; O3-B4-O5-B6 178°; B4-O5-B6-O7 -22°; O5-B6-O7-H19 -2°,3.70
3,C1-C2-O3-B4 -170°; C2-O3-B4-O5 -179°; O3-B4-O5-B6 155°; B4-O5-B6-O7 -8°; O5-B6-O7-H19 9°; hydrogen bond O7-H···O14 1.88 Å,3.92
4,C1-C2-O3-B4 174°; C2-O3-B4-O5 0°; O3-B4-O5-B6 -169°; B4-O5-B6-O7 25°; O5-B6-O7-H19 -178°,6.46

## C=COB(OB(O)O)[C@H]1S[C@@H](F)[C@@H]1OC

conformer,shape,ΔE (kcal/mol)
1,C1-C2-O3-B4 172°; C2-O3-B4-O5 177°; O3-B4-O5-B6 -3°; B4-O5-B6-O7 -180°; O5-B6-O7-H19 179°,0.00
2,C1-C2-O3-B4 -74°; C2-O3-B4-O5 177°; O3-B4-O5-B6 -3°; B4-O5-B6-O7 179°; O5-B6-O7-H19 180°,0.86
3,C1-C2-O3-B4 -177°; C2-O3-B4-O5 -1°; O3-B4-O5-B6 177°; B4-O5-B6-O7 -24°; O5-B6-O7-H19 -2°,1.17
4,C1-C2-O3-B4 177°; C2-O3-B4-O5 0°; O3-B4-O5-B6 -171°; B4-O5-B6-O7 22°; O5-B6-O7-H19 -178°,3.94
5,C1-C2-O3-B4 139°; C2-O3-B4-O5 -2°; O3-B4-O5-B6 -41°; B4-O5-B6-O7 175°; O5-B6-O7-H19 179°,4.48